**Computed enthalpies of isomers (isolated molecules, 298.15 K)**

C4H9N3O5S (±2 kJ/mol)

{"isomer": "CS(=O)(=O)CNC(=O)[C@H](N)[N+](=O)[O-]", "enthalpy_above_the_lowest_of_these_kj_per_mol": 9}
{"isomer": "CS(=O)(=O)[C@H](N)C(=O)NC[N+](=O)[O-]", "enthalpy_above_the_lowest_of_these_kj_per_mol": 0}

C11H14OS (±1 kJ/mol)

{"isomer": "C=CC[C@H](c1ccccc1)[S@](C)=O", "enthalpy_above_the_lowest_of_these_kj_per_mol": 0}
{"isomer": "C=CC[C@H](c1ccccc1)[S@@](C)=O", "enthalpy_above_the_lowest_of_these_kj_per_mol": 0}

C17H20ClN3O2 (±1.4 kJ/mol)

{"isomer": "C#Cc1cc([C@H](C#C)[C@@]2(CO)CC[C@](Cl)(/C=N\\O)CC2)[nH]c1N", "enthalpy_above_the_lowest_of_these_kj_per_mol": 12}
{"isomer": "C#Cc1cc([C@H](C#C)[C@@]2(CO)CC[C@@](Cl)(/C=N/O)CC2)[nH]c1N", "enthalpy_above_the_lowest_of_these_kj_per_mol": 9}
{"isomer": "C#Cc1cc([C@H](C#C)[C@@]2(CO)CC[C@](Cl)(/C=N/O)CC2)[nH]c1N", "enthalpy_above_the_lowest_of_these_kj_per_mol": 0}

C8H11N3O3 (±1 kJ/mol)

{"isomer": "CCOc1cc(/C=N\\O)nnc1OC", "enthalpy_above_the_lowest_of_these_kj_per_mol": 6}
{"isomer": "CCOc1cc(/C=N/O)nnc1OC", "enthalpy_above_the_lowest_of_these_kj_per_mol": 0}